Computed bond lengths and angles (gas phase, atoms numbered as in the SMILES, hydrogens last)

O=C(OC(F)(F)F)[C@H]1C[C@H](/N=C\n2cncn2)O1:

bond: length (Å)
- O1=C2: 1.188
- C2-O3: 1.383
- O3-C4: 1.372
- C4-F5: 1.320
- C4-F6: 1.319
- C4-F7: 1.322
- C2-C8: 1.508
- C8-C9: 1.540
- C9-C10: 1.531
- C10-N11: 1.428
- N11=C12: 1.266
- C12-N13: 1.403
- N13:C14: 1.367
- C14:N15: 1.308
- N15:C16: 1.368
- C16:N17: 1.310
- C10-O18: 1.454
- O18-C8: 1.426
- N17:N13: 1.369
- C8-H19: 1.088
- C9-H20: 1.086
- C9-H21: 1.085
- C10-H22: 1.096
- C12-H23: 1.082
- C14-H24: 1.075
- C16-H25: 1.075

angle: value (degrees)
- O1-C2-O3: 124.7
- O1-C2-C8: 127.2
- O3-C2-C8: 108.1
- C2-O3-C4: 118.1
- O3-C4-F5: 111.9
- O3-C4-F6: 106.6
- O3-C4-F7: 111.8
- F5-C4-F6: 108.8
- F5-C4-F7: 109.0
- F6-C4-F7: 108.7
- C2-C8-C9: 112.5
- C2-C8-O18: 111.0
- C9-C8-O18: 91.5
- C8-C9-C10: 84.6

O=C(OC(F)(F)F)[C@H]1C[C@@H](/N=C/n2cncn2)O1:

bond: length (Å)
- O1=C2: 1.188
- C2-O3: 1.384
- O3-C4: 1.373
- C4-F5: 1.320
- C4-F6: 1.320
- C4-F7: 1.322
- C2-C8: 1.507
- C8-C9: 1.541
- C9-C10: 1.538
- C10-N11: 1.425
- N11=C12: 1.264
- C12-N13: 1.396
- N13:C14: 1.355
- C14:N15: 1.311
- N15:C16: 1.368
- C16:N17: 1.314
- C10-O18: 1.449
- O18-C8: 1.424
- N17:N13: 1.360
- C8-H19: 1.089
- C9-H20: 1.086
- C9-H21: 1.084
- C10-H22: 1.089
- C12-H23: 1.084
- C14-H24: 1.075
- C16-H25: 1.075

angle: value (degrees)
- O1-C2-O3: 124.7
- O1-C2-C8: 127.4
- O3-C2-C8: 107.9
- C2-O3-C4: 118.0
- O3-C4-F5: 111.9
- O3-C4-F6: 106.6
- O3-C4-F7: 111.7
- F5-C4-F6: 108.8
- F5-C4-F7: 109.0
- F6-C4-F7: 108.7
- C2-C8-C9: 113.8
- C2-C8-O18: 111.8
- C9-C8-O18: 92.1
- C8-C9-C10: 84.4

O=C(OC(F)(F)F)[C@H]1C[C@@H](/N=C\n2cncn2)O1:

bond: length (Å)
- O1=C2: 1.191
- C2-O3: 1.377
- O3-C4: 1.370
- C4-F5: 1.321
- C4-F6: 1.324
- C4-F7: 1.320
- C2-C8: 1.511
- C8-C9: 1.526
- C9-C10: 1.537
- C10-N11: 1.431
- N11=C12: 1.258
- C12-N13: 1.409
- N13:C14: 1.357
- C14:N15: 1.310
- N15:C16: 1.365
- C16:N17: 1.317
- C10-O18: 1.446
- O18-C8: 1.436
- N17:N13: 1.360
- C8-H19: 1.091
- C9-H20: 1.086
- C9-H21: 1.083
- C10-H22: 1.088
- C12-H23: 1.085
- C14-H24: 1.076
- C16-H25: 1.076

angle: value (degrees)
- O1-C2-O3: 124.3
- O1-C2-C8: 126.8
- O3-C2-C8: 108.9
- C2-O3-C4: 118.1
- O3-C4-F5: 112.0
- O3-C4-F6: 111.9
- O3-C4-F7: 106.7
- F5-C4-F6: 108.8
- F5-C4-F7: 108.8
- F6-C4-F7: 108.6
- C2-C8-C9: 115.1
- C2-C8-O18: 111.2
- C9-C8-O18: 92.1
- C8-C9-C10: 84.9

O=C(OC(F)(F)F)c1conn1:

bond: length (Å)
- O1=C2: 1.194
- C2-O3: 1.370
- O3-C4: 1.376
- C4-F5: 1.321
- C4-F6: 1.317
- C4-F7: 1.320
- C2-C8: 1.463
- C8:C9: 1.359
- C9:O10: 1.314
- O10:N11: 1.471
- N11:N12: 1.242
- N12:C8: 1.378
- C9-H13: 1.075

angle: value (degrees)
- O1-C2-O3: 125.1
- O1-C2-C8: 124.4
- O3-C2-C8: 110.4
- C2-O3-C4: 117.6
- O3-C4-F5: 111.7
- O3-C4-F6: 106.4
- O3-C4-F7: 111.8
- F5-C4-F6: 108.9
- F5-C4-F7: 109.0
- F6-C4-F7: 108.9
- C2-C8-C9: 127.4
- C2-C8-N12: 126.0
- C9-C8-N12: 106.7
- C8-C9-O10: 109.4

O=C(OC(F)(F)F)c1nccc2cccc(O)c12:

bond: length (Å)
- O1=C2: 1.203
- C2-O3: 1.359
- O3-C4: 1.376
- C4-F5: 1.317
- C4-F6: 1.321
- C4-F7: 1.320
- C2-C8: 1.499
- C8:N9: 1.316
- N9:C10: 1.350
- C10:C11: 1.365
- C11:C12: 1.412
- C12:C13: 1.410
- C13:C14: 1.369
- C14:C15: 1.401
- C15:C16: 1.379
- C16-O17: 1.347
- C16:C18: 1.434
- C18:C8: 1.436
- C18:C12: 1.431
- C10-H19: 1.080
- C11-H20: 1.081
- C13-H21: 1.081
- C14-H22: 1.081
- C15-H23: 1.080
- O17-H24: 0.969

angle: value (degrees)
- O1-C2-O3: 122.6
- O1-C2-C8: 126.5
- O3-C2-C8: 110.9
- C2-O3-C4: 118.0
- O3-C4-F5: 106.2
- O3-C4-F6: 111.9
- O3-C4-F7: 111.9
- F5-C4-F6: 108.7
- F5-C4-F7: 108.9
- F6-C4-F7: 109.1
- C2-C8-N9: 111.0
- C2-C8-C18: 124.2
- N9-C8-C18: 124.6
- C8-N9-C10: 119.0

O=C(OC(F)(F)F)c1ncoc1O/C(=N/O)c1cncs1:

bond: length (Å)
- O1=C2: 1.197
- C2-O3: 1.375
- O3-C4: 1.370
- C4-F5: 1.322
- C4-F6: 1.319
- C4-F7: 1.323
- C2-C8: 1.456
- C8:N9: 1.391
- N9:C10: 1.284
- C10:O11: 1.365
- O11:C12: 1.345
- C12-O13: 1.334
- O13-C14: 1.384
- C14=N15: 1.273
- N15-O16: 1.394
- C14-C17: 1.445
- C17:C18: 1.374
- C18:N19: 1.363
- N19:C20: 1.306
- C20:S21: 1.712
- C12:C8: 1.359
- S21:C17: 1.720
- C10-H22: 1.074
- O16-H23: 0.960
- C18-H24: 1.077
- C20-H25: 1.079

angle: value (degrees)
- O1-C2-O3: 124.5
- O1-C2-C8: 124.8
- O3-C2-C8: 110.7
- C2-O3-C4: 117.6
- O3-C4-F5: 112.1
- O3-C4-F6: 106.5
- O3-C4-F7: 112.0
- F5-C4-F6: 108.7
- F5-C4-F7: 108.8
- F6-C4-F7: 108.6
- C2-C8-N9: 126.5
- C2-C8-C12: 125.1
- N9-C8-C12: 108.4
- C8-N9-C10: 104.0